**Geometry, computed (isolated molecules, Å, at the energy minimum)**

O[C@@H](c1cc(Br)ccn1)[C@H]1C[C@@H]1C#C[C@@H]1Cc2c[nH]cc21, C17H15BrN2O

36
C17H15BrN2O
H 2.065 0.956 3.792
C 0.650 1.148 2.527
C -1.093 -3.785 -2.491
H -0.053 3.188 0.808
H -1.183 -4.857 -2.657
C -1.865 -3.263 -1.199
C -2.023 -2.897 -3.297
N -3.552 -1.469 -3.928
N 2.601 2.548 2.778
H 4.294 3.703 2.971
O 1.218 0.511 3.642
H 0.425 -1.576 2.554
C 0.627 0.231 1.318
H 3.566 5.439 1.343
C 0.917 3.329 1.264
H -0.044 -3.498 -2.499
H -2.374 -2.375 -5.466
C -2.564 -2.308 -4.410
Br 1.080 5.712 -0.267
C 2.940 4.589 1.565
C 3.340 3.619 2.469
C 0.451 -1.252 1.524
H 2.061 -0.868 0.035
H 2.576 -0.697 1.787
H 0.128 0.638 0.449
C -2.689 -2.412 -2.162
C -3.648 -1.515 -2.550
H -2.441 -4.056 -0.721
H -0.380 1.425 2.775
C 1.420 2.407 2.182
H -4.371 -0.912 -2.031
C -1.056 -2.567 -0.211
H -4.131 -0.893 -4.510
C 1.778 -0.687 1.060
C -0.368 -1.983 0.594
C 1.698 4.427 0.961

Rotational constants (GHz): 0.325, 0.096, 0.077

CCC(=O)Oc1ccccc1, C9H10O2

21
C9H10O2
H 1.614 -2.592 -0.711
C 0.286 1.683 -0.700
H -0.292 -3.394 -2.164
O -1.036 -1.000 -0.909
H -0.708 4.568 0.777
C -0.018 -1.310 -0.357
C 0.596 -2.682 -0.330
C -0.213 -3.692 -1.121
C -0.089 3.014 -0.567
H -0.126 3.646 -1.443
H -1.223 -3.775 -0.727
C 0.002 1.380 1.683
H 0.537 1.266 -1.663
C -0.368 2.715 1.805
H 0.047 0.727 2.542
C 0.323 0.883 0.431
H -0.620 3.114 2.777
C -0.417 3.533 0.682
O 0.754 -0.440 0.353
H 0.693 -2.974 0.717
H 0.259 -4.672 -1.075

Rotational constants (GHz): 3.487, 0.567, 0.528

CC(C)(N)CCl, C4H10ClN

16
C4H10ClN
H -1.656 1.284 -0.285
C -0.610 1.280 -0.591
C 0.102 0.125 1.506
H 0.576 1.043 1.846
C -0.602 -1.171 -0.526
H 2.018 -0.673 -0.128
Cl 0.186 -2.693 -0.015
H -0.573 1.274 -1.681
H -0.138 2.195 -0.239
H -1.623 -1.213 -0.154
H 1.569 0.139 -1.462
N 1.517 0.147 -0.450
H -0.614 -1.186 -1.614
H 0.643 -0.720 1.930
C 0.126 0.076 -0.014
H -0.922 0.094 1.879

Rotational constants (GHz): 4.565, 1.754, 1.736

C=C[C@@H]1[C@@H](B(O)O)C[C@@]1(CO)C(=O)Oc1nnno1, C9H12BN3O6

31
C9H12BN3O6
B 2.927 1.305 0.253
H -1.393 -1.150 -1.639
N -3.308 0.152 2.570
O -3.469 -1.943 1.930
H 3.240 2.280 1.900
O 4.174 1.641 -0.196
H 0.223 1.234 0.564
H -0.100 1.057 -2.488
O -0.458 -1.610 2.051
C -0.419 -1.567 -1.375
H 2.155 0.287 -1.589
H -1.617 2.931 -2.128
H 2.100 -1.861 -0.442
C -0.731 -1.100 1.013
H 1.865 -1.076 1.139
O 2.551 1.761 1.480
H 4.365 1.294 -1.067
N -4.364 -1.707 3.013
C 1.916 0.393 -0.530
C -0.301 1.416 -1.485
C 0.139 -0.823 -0.170
H -1.349 2.812 -0.303
C 1.646 -1.020 0.075
C -1.133 2.441 -1.296
H -0.546 -2.622 -1.113
C 0.399 0.712 -0.378
H 0.152 -1.921 -3.198
O -2.029 -0.612 0.760
C -2.897 -0.766 1.759
N -4.236 -0.506 3.340
O 0.498 -1.432 -2.450

Rotational constants (GHz): 0.643, 0.213, 0.201